Conformers of O=C(N[C@@H]1CS[C@H]2CCCC[C@@H]2C1)n1cnnc1, computed (gas phase, atoms numbered as in the SMILES, hydrogens last, ±0.4 kJ/mol)

conformer  shape                                                                                                                                                               ΔE (kJ/mol)
1          O1-C2-N3-C4 -3°; C2-N3-C4-C5 -77°; O1-C2-N14-C15 12°; N3 on C4 equatorial; C8 on C7 equatorial; C11 on C12 equatorial; S6 on C7 equatorial; C13 on C12 equatorial   0.00
2          O1-C2-N3-C4 5°; C2-N3-C4-C5 -154°; O1-C2-N14-C15 168°; N3 on C4 equatorial; C8 on C7 equatorial; C11 on C12 equatorial; S6 on C7 equatorial; C13 on C12 equatorial  1.84
3          O1-C2-N3-C4 1°; C2-N3-C4-C5 63°; O1-C2-N14-C15 -3°; N3 on C4 equatorial; C8 on C7 equatorial; C11 on C12 equatorial; S6 on C7 equatorial; C13 on C12 equatorial     6.05
4          O1-C2-N3-C4 4°; C2-N3-C4-C5 -163°; O1-C2-N14-C15 -179°                                                                                                              11.90
5          O1-C2-N3-C4 -8°; C2-N3-C4-C5 -82°; O1-C2-N14-C15 -170°                                                                                                              18.17